# Calculated vibrations (isolated molecules, harmonic)

## N#CCC(=O)/C=C\CBr, C6H6BrNO

Harmonic vibrations (cm^-1): 18, 29, 47, 112, 188, 201, 290, 351, 374, 437, 500, 562, 664, 699, 783, 843, 911, 948, 972, 1013, 1052, 1150, 1175, 1230, 1235, 1286, 1303, 1453, 1456, 1492, 1673, 1753, 2300, 3060, 3112, 3139, 3164, 3190, 3218
Zero-point energy: 283.4 kJ/mol
Entropy at 298.15 K (vibrations below 60 cm^-1 counted as 60): 422.9 J/(mol K)
Rotational constants (GHz): 3.453, 0.373, 0.355

## C=Cc1cc(C(C)C)c(S(C)(=O)=O)o1, C10H14O3S

Harmonic vibrations (cm^-1): 16, 31, 71, 97, 116, 139, 155, 209, 228, 232, 244, 257, 273, 298, 326, 341, 394, 436, 469, 514, 529, 567, 591, 632, 703, 731, 744, 784, 836, 904, 937, 941, 973, 977, 978, 987, 1007, 1046, 1070, 1074, 1144, 1167, 1182, 1204, 1222, 1316, 1320, 1352, 1353, 1365, 1390, 1403, 1415, 1426, 1438, 1459, 1463, 1493, 1498, 1511, 1514, 1551, 1622, 1691, 3032, 3035, 3059, 3087, 3106, 3116, 3119, 3128, 3163, 3164, 3175, 3188, 3256, 3261
Zero-point energy: 593.6 kJ/mol
Entropy at 298.15 K (vibrations below 60 cm^-1 counted as 60): 510.6 J/(mol K)
Rotational constants (GHz): 0.679, 0.577, 0.358